## Computed conformers (gas phase, atoms numbered as in the SMILES, hydrogens last, ±0.1 kcal/mol)

### OCN1CCO[C@@H](F)C1

{"conformer": "1", "shape": "H10-O1-C2-N3 -77°; O1-C2-N3-C4 67°; C2 on N3 equatorial; F8 on C7 axial", "relative_energy_kcal_per_mol": 0.00}
{"conformer": "2", "shape": "H10-O1-C2-N3 56°; O1-C2-N3-C4 69°; C2 on N3 equatorial; F8 on C7 equatorial", "relative_energy_kcal_per_mol": 1.66}
{"conformer": "3", "shape": "H10-O1-C2-N3 76°; O1-C2-N3-C4 -67°; C2 on N3 equatorial; F8 on C7 equatorial", "relative_energy_kcal_per_mol": 1.78}
{"conformer": "4", "shape": "H10-O1-C2-N3 -178°; O1-C2-N3-C4 -64°; C2 on N3 equatorial; F8 on C7 equatorial", "relative_energy_kcal_per_mol": 2.45}
{"conformer": "5", "shape": "H10-O1-C2-N3 154°; O1-C2-N3-C4 -68°; C2 on N3 equatorial; F8 on C7 axial", "relative_energy_kcal_per_mol": 3.14}

### COc1ccc(OC(C)=O)nn1

{"conformer": "1", "shape": "C1-O2-C3-C4 -180°; C5-C6-O7-C8 62°; C6-O7-C8-C9 179°", "relative_energy_kcal_per_mol": 0.00}
{"conformer": "2", "shape": "C1-O2-C3-C4 178°; C5-C6-O7-C8 137°; C6-O7-C8-C9 -19°", "relative_energy_kcal_per_mol": 3.06}
{"conformer": "3", "shape": "C1-O2-C3-C4 -1°; C5-C6-O7-C8 -64°; C6-O7-C8-C9 -177°", "relative_energy_kcal_per_mol": 5.44}